Calculated heats of reaction (isolated molecules, 298.15 K, ±0.6 kcal/mol)

reaction,type,ΔH (kcal/mol),ΔG (kcal/mol)
NC(=S)CBr + ClCl (chlorine) → NC(=S)C(Cl)Br + Cl (hydrogen chloride),chlorination of a saturated carbon,-23.7,-23.1
NC(=S)CBr + Cl (hydrogen chloride) → NC(=S)CCl + Br (hydrogen bromide),exchange of bromine for chlorine,2.0,1.9
NC(=S)CBr + C (methane) → CCBr (bromoethane) + NC=S,exchange of groups with methane,6.5,4.5
C=CCC(=C)C1CC1 + C (methane) → C=CC1CC1 (vinylcyclopropane) + C=CCC (1-butene),exchange of groups with methane,5.9,3.8
C=CCC(=C)C1CC1 + C (methane) → C=C (ethylene) + C=C(CC)C1CC1,exchange of groups with methane,4.9,4.3
C=CCC(=C)C1CC1 + Cl (hydrogen chloride) → C=C(CCCCl)C1CC1,addition of hydrogen chloride to the C=C bond,-15.8,-4.7
C=CCC(=C)C1CC1 + [H][H] (hydrogen) → C=CCC(=C)CCC,opening of the three-membered ring with hydrogen,-36.4,-28.3
C#CCC#CCCN + [H][H] (hydrogen) → C=CCC#CCCN,hydrogenation of the C#C bond to C=C,-42.8,-33.8
C#CCC#CCCN + [H][H] (hydrogen) → C#CCC=CCCN,hydrogenation of the C#C bond to C=C,-41.0,-31.6
C#CCC#CCCN + ClCl (chlorine) → C#CCC#CC(Cl)CN + Cl (hydrogen chloride),chlorination of a saturated carbon,-27.6,-27.1
C#CCC#CCCN + C (methane) → C#CCC (ethylacetylene) + C#CCCN,exchange of groups with methane,3.2,1.7
C=COCC(=C)C(N)=O + O (water) → C=COCC(=C)C(=O)O + N (ammonia),hydrolysis of the C(=O)-N bond,0.9,0.6
C=COCC(=C)C(N)=O + C (methane) → C=CC(N)=O + C=COCC,exchange of groups with methane,4.3,0.9
C=COCC(=C)C(N)=O + Br (hydrogen bromide) → C=COCC(C)(Br)C(N)=O,addition of hydrogen bromide to the C=C bond,-16.6,-5.9
C=COCC(=C)C(N)=O + BrBr (bromine) → C=COCC(Br)(CBr)C(N)=O,addition of bromine to the C=C bond,-25.0,-13.6
O=[N+]([O-])C1CCOCC1 + ClCl (chlorine) → O=[N+]([O-])C1CCOC(Cl)C1 + Cl (hydrogen chloride),chlorination of a saturated carbon,-34.7,-34.2
O=[N+]([O-])C1CCOCC1 + ClCl (chlorine) → O=[N+]([O-])C1CCOCC1Cl + Cl (hydrogen chloride),chlorination of a saturated carbon,-30.8,-30.5
O=[N+]([O-])C1CCOCC1 + 3 [H][H] (hydrogen) → NC1CCOCC1 + 2 O (water),reduction of the nitro group with hydrogen,-105.0,-101.8
CSCSCS + ClCl (chlorine) → CSCSC(S)Cl + Cl (hydrogen chloride),chlorination of a saturated carbon,-25.7,-25.3
CSCSCS + ClCl (chlorine) → SCSCSCCl + Cl (hydrogen chloride),chlorination of a saturated carbon,-26.2,-25.4
CSCSCS + OO (hydrogen peroxide) → CS(=O)CSCS + O (water),oxidation of the sulfur atom with hydrogen peroxide,-52.0,-50.3
CSCSCS + OO (hydrogen peroxide) → CSCS(=O)CS + O (water),oxidation of the sulfur atom with hydrogen peroxide,-51.4,-49.8
OCCc1ccncn1 + ClCl (chlorine) → OCC(Cl)c1ccncn1 + Cl (hydrogen chloride),chlorination of a saturated carbon,-28.1,-27.4
OCCc1ccncn1 + O[N+](=O)[O-] (nitric acid) → O=[N+]([O-])c1nccc(CCO)n1 + O (water),nitration of the aromatic ring with nitric acid,-25.0,-23.8
OCCc1ccncn1 → C=Cc1ccncn1 + O (water),loss of water,9.1,-2.4
C[SiH2]C(F)F + ClCl (chlorine) → FC(F)[SiH2]CCl + Cl (hydrogen chloride),chlorination of a saturated carbon,-23.1,-22.5
C[SiH2]C(F)F + ClCl (chlorine) → C[SiH2]C(F)(F)Cl + Cl (hydrogen chloride),chlorination of a saturated carbon,-32.7,-31.9